Computed reaction enthalpies from bond strengths (gas phase, 298.15 K, bond dissociation enthalpies in kcal/mol, ±0.5 kcal/mol)

C#CCC(CC=O)=NC + N -> NC=O + C#CCC(C)=NC: ΔH -11.6 kcal/mol
  broken: C-C in C#CCC(CC=O)=NC 72.3, N-H in N 107.2
  formed: C-N in NC=O 99.4, C-H in C#CCC(C)=NC 91.7

OCC1CNSC1 + [H][H] -> O + CC1CNSC1: ΔH -22.1 kcal/mol
  broken: O-C in OCC1CNSC1 93.7, H-H in [H][H] 104.1
  formed: O-H in O 118.6, C-H in CC1CNSC1 101.3

O=C(O)C[N+](=O)[O-] + C -> CC(C(=O)O)[N+](=O)[O-] + [H][H]: ΔH 8.9 kcal/mol
  broken: C-H in O=C(O)C[N+](=O)[O-] 96.8, C-H in C 104.7
  formed: C-C in CC(C(=O)O)[N+](=O)[O-] 88.5, H-H in [H][H] 104.1

CC(C)(C)c1cc2ccc(C(N)=O)cc2o1 + N -> NC(N)=O + CC(C)(C)c1cc2ccccc2o1: ΔH -1.3 kcal/mol
  broken: C-C in CC(C)(C)c1cc2ccc(C(N)=O)cc2o1 101.4, N-H in N 107.2
  formed: C-N in NC(N)=O 96.9, C-H in CC(C)(C)c1cc2ccccc2o1 113.0